Computed reaction thermochemistry (gas phase, 298.15 K, from a machine-learned potential, ±3 kJ/mol):

{"reaction": "OCC1CCN(S)CC1 + C (methane) ⇌ CC1CCN(S)CC1 + CO (methanol)", "type": "exchange of groups with methane", "delta_h_kj_per_mol": 42}
{"reaction": "CC(C)C(=O)C=CCO + CN (methylamine) ⇌ CN=C(C=CCO)C(C)C + O (water)", "type": "imine formation with methylamine", "delta_h_kj_per_mol": 3}